Conformers (computed, isolated molecules, atoms numbered as in the SMILES, hydrogens last, machine-learned potential, ±0.4 kJ/mol)

C#C/C=C/C(=O)Cc1ccc(C)cc1:

conformer: shape | relative energy (kJ/mol)
- 1: C3-C4-C5-O6 3°; C4-C5-C7-C8 -65°; C5-C7-C8-C9 -66° | 0.0
- 2: C3-C4-C5-O6 4°; C4-C5-C7-C8 -61°; C5-C7-C8-C9 -61° | 0.0
- 3: C3-C4-C5-O6 4°; C4-C5-C7-C8 -60°; C5-C7-C8-C9 118° | 0.1
- 4: C3-C4-C5-O6 3°; C4-C5-C7-C8 -63°; C5-C7-C8-C9 -65° | 0.1
- 5: C3-C4-C5-O6 -177°; C4-C5-C7-C8 -75°; C5-C7-C8-C9 130° | 1.7

C#C/C=C\C(=O)Cc1ccc(C)cc1:

- 1: C3-C4-C5-O6 -158°; C4-C5-C7-C8 76°; C5-C7-C8-C9 -120° | 0.0
- 2: C3-C4-C5-O6 159°; C4-C5-C7-C8 -78°; C5-C7-C8-C9 118° | 0.1
- 3: C3-C4-C5-O6 180°; C4-C5-C7-C8 -180°; C5-C7-C8-C9 -90° | 2.0
- 4: C3-C4-C5-O6 5°; C4-C5-C7-C8 -65°; C5-C7-C8-C9 -60° | 2.2
- 5: C3-C4-C5-O6 4°; C4-C5-C7-C8 -62°; C5-C7-C8-C9 -62° | 2.3

N[C@H](NC(=O)[C@H]1CCC[C@H]2SC[C@H]2C1)n1nnc(Br)n1:

- 1: H21-N1-C2-N3 -180°; N1-C2-N3-C4 -62°; C2-N3-C4-O5 14°; N3-C4-C6-C7 98°; N1-C2-N15-N16 -21°; hydrogen bond N1-H···O5 2.17 Å | 0.0
- 2: H21-N1-C2-N3 -169°; N1-C2-N3-C4 170°; C2-N3-C4-O5 -9°; N3-C4-C6-C7 137°; N1-C2-N15-N16 91° | 1.4
- 3: H21-N1-C2-N3 -180°; N1-C2-N3-C4 -62°; C2-N3-C4-O5 13°; N3-C4-C6-C7 -70°; N1-C2-N15-N16 -24°; hydrogen bond N1-H···O5 2.18 Å | 2.9
- 4: H21-N1-C2-N3 -168°; N1-C2-N3-C4 176°; C2-N3-C4-O5 -4°; N3-C4-C6-C7 -84°; N1-C2-N15-N16 -99° | 4.4
- 5: H21-N1-C2-N3 57°; N1-C2-N3-C4 164°; C2-N3-C4-O5 -16°; N3-C4-C6-C7 150°; N1-C2-N15-N16 -102° | 6.7